Calculated conformers (gas phase, atoms numbered as in the SMILES, hydrogens last, machine-learned potential, ±0.1 kcal/mol)

CCC(C)(C)[C@@]1(Cc2occc2SC)O[C@@](F)(OC)CC[C@@H]1O

{"conformer": "1", "shape": "C1-C2-C3-C4 55°; C2-C3-C6-C7 50°; C3-C6-C7-C8 57°; C6-C7-C8-O9 56°; C11-C12-S13-C14 84°; C3 on C6 equatorial; C7 on C6 axial; F17 on C16 axial; O18 on C16 equatorial; O23 on C22 equatorial", "delta_e_kcal_per_mol": 0.00}
{"conformer": "2", "shape": "C1-C2-C3-C4 174°; C2-C3-C6-C7 70°; C3-C6-C7-C8 61°; C6-C7-C8-O9 46°; C11-C12-S13-C14 91°; C3 on C6 equatorial; C7 on C6 axial; F17 on C16 axial; O18 on C16 equatorial; O23 on C22 equatorial", "delta_e_kcal_per_mol": 2.68}
{"conformer": "3", "shape": "C1-C2-C3-C4 -177°; C2-C3-C6-C7 42°; C3-C6-C7-C8 57°; C6-C7-C8-O9 60°; C11-C12-S13-C14 -63°", "delta_e_kcal_per_mol": 2.88}
{"conformer": "4", "shape": "C1-C2-C3-C4 -45°; C2-C3-C6-C7 -168°; C3-C6-C7-C8 102°; C6-C7-C8-O9 -54°; C11-C12-S13-C14 65°; C3 on C6 equatorial; C7 on C6 axial; F17 on C16 axial; O18 on C16 equatorial; O23 on C22 equatorial", "delta_e_kcal_per_mol": 2.98}
{"conformer": "5", "shape": "C1-C2-C3-C4 71°; C2-C3-C6-C7 -48°; C3-C6-C7-C8 -173°; C6-C7-C8-O9 77°; C11-C12-S13-C14 67°", "delta_e_kcal_per_mol": 3.52}

CCC(C)(C)[C@@]1(Cc2occc2SC)O[C@](F)(OC)CC[C@@H]1O

{"conformer": "1", "shape": "C1-C2-C3-C4 -74°; C2-C3-C6-C7 -72°; C3-C6-C7-C8 146°; C6-C7-C8-O9 64°; C11-C12-S13-C14 76°", "delta_e_kcal_per_mol": 0.00}
{"conformer": "2", "shape": "C1-C2-C3-C4 -72°; C2-C3-C6-C7 -177°; C3-C6-C7-C8 -58°; C6-C7-C8-O9 -62°; C11-C12-S13-C14 70°", "delta_e_kcal_per_mol": 1.09}
{"conformer": "3", "shape": "C1-C2-C3-C4 -63°; C2-C3-C6-C7 166°; C3-C6-C7-C8 49°; C6-C7-C8-O9 59°; C11-C12-S13-C14 78°; C3 on C6 equatorial; C7 on C6 axial; F17 on C16 equatorial; O18 on C16 axial; O23 on C22 equatorial", "delta_e_kcal_per_mol": 2.95}
{"conformer": "4", "shape": "C1-C2-C3-C4 64°; C2-C3-C6-C7 70°; C3-C6-C7-C8 155°; C6-C7-C8-O9 95°; C11-C12-S13-C14 -53°", "delta_e_kcal_per_mol": 3.43}
{"conformer": "5", "shape": "C1-C2-C3-C4 61°; C2-C3-C6-C7 -52°; C3-C6-C7-C8 84°; C6-C7-C8-O9 65°; C11-C12-S13-C14 75°", "delta_e_kcal_per_mol": 3.88}

CCC(C)(C)[C@@]1(Cc2occc2SC)O[C@](F)(OC)CC[C@H]1O

{"conformer": "1", "shape": "C1-C2-C3-C4 -42°; C2-C3-C6-C7 79°; C3-C6-C7-C8 -58°; C6-C7-C8-O9 88°; C11-C12-S13-C14 67°", "delta_e_kcal_per_mol": 0.00}
{"conformer": "2", "shape": "C1-C2-C3-C4 -170°; C2-C3-C6-C7 -164°; C3-C6-C7-C8 -59°; C6-C7-C8-O9 88°; C11-C12-S13-C14 -77°", "delta_e_kcal_per_mol": 2.25}
{"conformer": "3", "shape": "C1-C2-C3-C4 -65°; C2-C3-C6-C7 162°; C3-C6-C7-C8 157°; C6-C7-C8-O9 75°; C11-C12-S13-C14 -87°", "delta_e_kcal_per_mol": 3.26}
{"conformer": "4", "shape": "C1-C2-C3-C4 -24°; C2-C3-C6-C7 -49°; C3-C6-C7-C8 81°; C6-C7-C8-O9 44°; C11-C12-S13-C14 87°", "delta_e_kcal_per_mol": 4.83}
{"conformer": "5", "shape": "C1-C2-C3-C4 -38°; C2-C3-C6-C7 59°; C3-C6-C7-C8 37°; C6-C7-C8-O9 69°; C11-C12-S13-C14 76°; C3 on C6 equatorial; C7 on C6 axial; F17 on C16 equatorial; O18 on C16 axial; O23 on C22 axial", "delta_e_kcal_per_mol": 5.03}

CS/N=C/C=C/S

{"conformer": "1", "shape": "C1-S2-N3-C4 -180°; N3-C4-C5-C6 -180°; C5-C6-S7-H14 0°", "delta_e_kcal_per_mol": 0.00}
{"conformer": "2", "shape": "C1-S2-N3-C4 -179°; N3-C4-C5-C6 180°; C5-C6-S7-H14 -180°", "delta_e_kcal_per_mol": 0.39}
{"conformer": "3", "shape": "C1-S2-N3-C4 -180°; N3-C4-C5-C6 -1°; C5-C6-S7-H14 0°", "delta_e_kcal_per_mol": 2.46}
{"conformer": "4", "shape": "C1-S2-N3-C4 179°; N3-C4-C5-C6 0°; C5-C6-S7-H14 180°", "delta_e_kcal_per_mol": 2.69}

CS/N=C\C=C/S

{"conformer": "1", "shape": "C1-S2-N3-C4 180°; N3-C4-C5-C6 180°; C5-C6-S7-H14 179°", "delta_e_kcal_per_mol": 0.00}
{"conformer": "2", "shape": "C1-S2-N3-C4 -177°; N3-C4-C5-C6 -171°; C5-C6-S7-H14 7°", "delta_e_kcal_per_mol": 0.54}
{"conformer": "3", "shape": "C1-S2-N3-C4 -173°; N3-C4-C5-C6 -59°; C5-C6-S7-H14 0°", "delta_e_kcal_per_mol": 2.89}

CS/N=C\C=C\S

{"conformer": "1", "shape": "C1-S2-N3-C4 180°; N3-C4-C5-C6 -179°; C5-C6-S7-H14 0°", "delta_e_kcal_per_mol": 0.00}
{"conformer": "2", "shape": "C1-S2-N3-C4 180°; N3-C4-C5-C6 180°; C5-C6-S7-H14 179°", "delta_e_kcal_per_mol": 0.44}
{"conformer": "3", "shape": "C1-S2-N3-C4 180°; N3-C4-C5-C6 -1°; C5-C6-S7-H14 -1°", "delta_e_kcal_per_mol": 2.10}
{"conformer": "4", "shape": "C1-S2-N3-C4 179°; N3-C4-C5-C6 0°; C5-C6-S7-H14 -177°", "delta_e_kcal_per_mol": 2.22}